## Conformers, calculated (gas phase, atoms numbered as in the SMILES, hydrogens last, from a machine-learned potential, ±0.004 eV)

### CN(C)[C@H]1C[C@H](C(N)=O)C(=O)O1

| conformer | shape | relative energy (eV) |
| --- | --- | --- |
| 1 | C1-N2-C4-C5 177°; C5-C6-C7-N8 -165°; C6-C7-N8-H23 20°; hydrogen bond N8-H···O11 2.05 Å | 0.000 |
| 2 | C1-N2-C4-C5 -63°; C5-C6-C7-N8 -171°; C6-C7-N8-H23 174°; hydrogen bond N8-H···O11 2.23 Å | 0.032 |
| 3 | C1-N2-C4-C5 71°; C5-C6-C7-N8 -162°; C6-C7-N8-H23 19°; hydrogen bond N8-H···O11 2.06 Å | 0.095 |
| 4 | C1-N2-C4-C5 60°; C5-C6-C7-N8 -170°; C6-C7-N8-H23 16°; hydrogen bond N8-H···O11 2.23 Å | 0.125 |
| 5 | C1-N2-C4-C5 -51°; C5-C6-C7-N8 -165°; C6-C7-N8-H23 20°; hydrogen bond N8-H···O11 2.05 Å | 0.155 |

### CC[C@H](C)[C@H]1C[C@H]1[C@@H](O)CCCc1nn[nH]n1

| conformer | shape | relative energy (eV) |
| --- | --- | --- |
| 1 | C1-C2-C3-C4 64°; C2-C3-C5-C6 -151°; C6-C7-C8-O9 156°; C7-C8-O9-H32 144°; C7-C8-C10-C11 -64°; hydrogen bond O9-H···N14 2.11 Å | 0.000 |
| 2 | C1-C2-C3-C4 -177°; C2-C3-C5-C6 -177°; C6-C7-C8-O9 163°; C7-C8-O9-H32 -50°; C7-C8-C10-C11 -59° | 0.005 |
| 3 | C1-C2-C3-C4 -65°; C2-C3-C5-C6 -159°; C6-C7-C8-O9 152°; C7-C8-O9-H32 171°; C7-C8-C10-C11 175° | 0.019 |
| 4 | C1-C2-C3-C4 71°; C2-C3-C5-C6 -149°; C6-C7-C8-O9 155°; C7-C8-O9-H32 36°; C7-C8-C10-C11 -51°; hydrogen bond O9-H···N14 1.95 Å | 0.053 |
| 5 | C1-C2-C3-C4 69°; C2-C3-C5-C6 -149°; C6-C7-C8-O9 159°; C7-C8-O9-H32 47°; C7-C8-C10-C11 -62° | 0.069 |

### CC[C@H](C)[C@H]1C[C@@H]1[C@@H](O)CCCc1nn[nH]n1

| conformer | shape | relative energy (eV) |
| --- | --- | --- |
| 1 | C1-C2-C3-C4 -177°; C2-C3-C5-C6 -161°; C6-C7-C8-O9 -40°; C7-C8-O9-H32 85°; C7-C8-C10-C11 172°; hydrogen bond O9-H···N17 2.13 Å | 0.000 |
| 2 | C1-C2-C3-C4 64°; C2-C3-C5-C6 95°; C6-C7-C8-O9 83°; C7-C8-O9-H32 -47°; C7-C8-C10-C11 178° | 0.034 |
| 3 | C1-C2-C3-C4 -174°; C2-C3-C5-C6 -159°; C6-C7-C8-O9 -38°; C7-C8-O9-H32 -68°; C7-C8-C10-C11 -180° | 0.038 |
| 4 | C1-C2-C3-C4 -176°; C2-C3-C5-C6 71°; C6-C7-C8-O9 90°; C7-C8-O9-H32 -46°; C7-C8-C10-C11 -60° | 0.045 |
| 5 | C1-C2-C3-C4 -61°; C2-C3-C5-C6 -152°; C6-C7-C8-O9 -40°; C7-C8-O9-H32 -67°; C7-C8-C10-C11 -179° | 0.052 |

### C=C(Br)O[C@H](c1cccnn1)[C@@]1(C=O)CCCC[C@H]1OCC

| conformer | shape | relative energy (eV) |
| --- | --- | --- |
| 1 | C1-C2-O4-C5 4°; C2-O4-C5-C6 -75°; O4-C5-C6-C7 -39°; O4-C5-C12-C13 55°; C5-C12-C13-O14 96°; C5 on C12 equatorial; C13 on C12 axial; O20 on C19 axial | 0.000 |
| 2 | C1-C2-O4-C5 2°; C2-O4-C5-C6 -74°; O4-C5-C6-C7 -24°; O4-C5-C12-C13 -159°; C5-C12-C13-O14 -127°; C5 on C12 equatorial; C13 on C12 axial; O20 on C19 axial | 0.075 |
| 3 | C1-C2-O4-C5 122°; C2-O4-C5-C6 -55°; O4-C5-C6-C7 123°; O4-C5-C12-C13 -58°; C5-C12-C13-O14 -77°; C5 on C12 equatorial; C13 on C12 axial; O20 on C19 axial | 0.126 |
| 4 | C1-C2-O4-C5 8°; C2-O4-C5-C6 -80°; O4-C5-C6-C7 -33°; O4-C5-C12-C13 35°; C5-C12-C13-O14 -139°; C5 on C12 axial; C13 on C12 equatorial; O20 on C19 equatorial | 0.146 |
| 5 | C1-C2-O4-C5 2°; C2-O4-C5-C6 -74°; O4-C5-C6-C7 135°; O4-C5-C12-C13 57°; C5-C12-C13-O14 -108°; C5 on C12 equatorial; C13 on C12 axial; O20 on C19 axial | 0.168 |

### NCCN(C=O)CS

| conformer | shape | relative energy (eV) |
| --- | --- | --- |
| 1 | H9-N1-C2-C3 -66°; N1-C2-C3-N4 58°; C2-C3-N4-C5 -103°; C3-N4-C5-O6 172°; C3-N4-C7-S8 -95° | 0.000 |
| 2 | H9-N1-C2-C3 163°; N1-C2-C3-N4 66°; C2-C3-N4-C5 99°; C3-N4-C5-O6 -179°; C3-N4-C7-S8 108° | 0.022 |
| 3 | H9-N1-C2-C3 56°; N1-C2-C3-N4 -61°; C2-C3-N4-C5 120°; C3-N4-C5-O6 168°; C3-N4-C7-S8 -80° | 0.034 |
| 4 | H9-N1-C2-C3 -170°; N1-C2-C3-N4 180°; C2-C3-N4-C5 99°; C3-N4-C5-O6 -172°; C3-N4-C7-S8 95° | 0.067 |
| 5 | H9-N1-C2-C3 171°; N1-C2-C3-N4 -177°; C2-C3-N4-C5 -115°; C3-N4-C5-O6 -170°; C3-N4-C7-S8 84° | 0.073 |

### CC(=O)CN(C)c1cc[nH]c1

| conformer | shape | relative energy (eV) |
| --- | --- | --- |
| 1 | C1-C2-C4-N5 -34°; C2-C4-N5-C6 160°; C4-N5-C7-C8 179° | 0.000 |
| 2 | C1-C2-C4-N5 53°; C2-C4-N5-C6 59°; C4-N5-C7-C8 -39° | 0.066 |
| 3 | C1-C2-C4-N5 167°; C2-C4-N5-C6 72°; C4-N5-C7-C8 -34° | 0.086 |
| 4 | C1-C2-C4-N5 -180°; C2-C4-N5-C6 72°; C4-N5-C7-C8 51° | 0.120 |